# Heats of reaction, calculated (gas phase, 298.15 K, ±0.7 kcal/mol)

{"reaction": "C=C(C)C(=C=O)CSC + Cl -> CSCC(=C=O)C(C)CCl", "type": "addition of hydrogen chloride to the C=C bond", "reaction_enthalpy_kcal_per_mol": -10.3}
{"reaction": "C=C(C)C(=C=O)CSC + ClCl -> C=C(C)C(=C=O)CSCCl + Cl", "type": "chlorination of a saturated carbon", "reaction_enthalpy_kcal_per_mol": -28.2}
{"reaction": "C=C(C)C(=C=O)CSC + O -> CSCC(=C=O)C(C)(C)O", "type": "addition of water to the C=C bond", "reaction_enthalpy_kcal_per_mol": -11.7}
{"reaction": "C=C(C)C(=C=O)CSC + ClCl -> C=C(C)C(=C=O)C(Cl)SC + Cl", "type": "chlorination of a saturated carbon", "reaction_enthalpy_kcal_per_mol": -26.4}
{"reaction": "CS(=O)(=O)c1cccc2ccc(C(=O)O)cc12 + ClCl -> CS(=O)(=O)c1cccc2c(Cl)cc(C(=O)O)cc12 + Cl", "type": "chlorination of the aromatic ring", "reaction_enthalpy_kcal_per_mol": -28.0}
{"reaction": "CS(=O)(=O)c1cccc2ccc(C(=O)O)cc12 + O[N+](=O)[O-] -> CS(=O)(=O)c1cccc2ccc(C(=O)O)c([N+](=O)[O-])c12 + O", "type": "nitration of the aromatic ring with nitric acid", "reaction_enthalpy_kcal_per_mol": -11.6}
{"reaction": "CS(=O)(=O)c1cccc2ccc(C(=O)O)cc12 + ClCl -> O=C(O)c1ccc2cccc(S(=O)(=O)CCl)c2c1 + Cl", "type": "chlorination of a saturated carbon", "reaction_enthalpy_kcal_per_mol": -23.0}
{"reaction": "CS(=O)(=O)c1cccc2ccc(C(=O)O)cc12 -> CS(=O)(=O)c1cccc2ccccc12 + O=C=O", "type": "loss of carbon dioxide", "reaction_enthalpy_kcal_per_mol": -4.4}
{"reaction": "CCOC1(NC)CCNC1 + ClCl -> CNC1(OC(C)Cl)CCNC1 + Cl", "type": "chlorination of a saturated carbon", "reaction_enthalpy_kcal_per_mol": -34.4}
{"reaction": "CCOC1(NC)CCNC1 + C -> CC + CNC1(OC)CCNC1", "type": "exchange of groups with methane", "reaction_enthalpy_kcal_per_mol": 6.2}
{"reaction": "CCOC1(NC)CCNC1 + ClCl -> CNC1(OCCCl)CCNC1 + Cl", "type": "chlorination of a saturated carbon", "reaction_enthalpy_kcal_per_mol": -27.8}
{"reaction": "SCC=Cc1ccco1 + O -> OC(CS)Cc1ccco1", "type": "addition of water to the C=C bond", "reaction_enthalpy_kcal_per_mol": -9.1}
{"reaction": "SCC=Cc1ccco1 + C -> C=Cc1ccco1 + CCS", "type": "exchange of groups with methane", "reaction_enthalpy_kcal_per_mol": 5.2}
{"reaction": "SCC=Cc1ccco1 + Cl -> SCCC(Cl)c1ccco1", "type": "addition of hydrogen chloride to the C=C bond", "reaction_enthalpy_kcal_per_mol": -10.5}
{"reaction": "SCC=Cc1ccco1 + BrBr -> SCC(Br)C(Br)c1ccco1", "type": "addition of bromine to the C=C bond", "reaction_enthalpy_kcal_per_mol": -23.1}
{"reaction": "CCc1cnc(C(F)(F)F)nc1 + C -> CCc1cnc(C)nc1 + FC(F)F", "type": "exchange of groups with methane", "reaction_enthalpy_kcal_per_mol": -0.7}
{"reaction": "CCc1cnc(C(F)(F)F)nc1 + ClCl -> CCc1cnc(C(F)(F)F)nc1Cl + Cl", "type": "chlorination of the aromatic ring", "reaction_enthalpy_kcal_per_mol": -30.6}
{"reaction": "CCc1cnc(C(F)(F)F)nc1 + C -> CC + Cc1cnc(C(F)(F)F)nc1", "type": "exchange of groups with methane", "reaction_enthalpy_kcal_per_mol": 2.7}
{"reaction": "CCc1cnc(C(F)(F)F)nc1 + O[N+](=O)[O-] -> CCc1cnc(C(F)(F)F)nc1[N+](=O)[O-] + O", "type": "nitration of the aromatic ring with nitric acid", "reaction_enthalpy_kcal_per_mol": -24.3}
{"reaction": "O=NOCC=CCc1ccccc1 + C=CC=C -> O=NOCC1CC=CCC1Cc1ccccc1", "type": "Diels-Alder reaction with 1,3-butadiene", "reaction_enthalpy_kcal_per_mol": -40.3}
{"reaction": "O=NOCC=CCc1ccccc1 + Br -> O=NOCC(Br)CCc1ccccc1", "type": "addition of hydrogen bromide to the C=C bond", "reaction_enthalpy_kcal_per_mol": -18.5}
{"reaction": "O=NOCC=CCc1ccccc1 + O -> OCC=CCc1ccccc1 + O=NO", "type": "hydrolysis of the nitrite", "reaction_enthalpy_kcal_per_mol": 5.4}
{"reaction": "O=NOCC=CCc1ccccc1 + [H][H] -> O=NOCCCCc1ccccc1", "type": "hydrogenation of the C=C bond", "reaction_enthalpy_kcal_per_mol": -29.4}